## Calculated electron affinities of radicals (isolated molecules, 298.15 K, machine-learned potential, ±2 kJ/mol)

radical: anion | electron affinity (kJ/mol)
N#C[C](N)Cc1ccncc1: N#C[C-](N)Cc1ccncc1 | 127.2
C=CC[C](C#N)C[Si](C)(C)C: C=CC[C-](C#N)C[Si](C)(C)C | 131.9
CCN1CC(CO)[CH]C1=O: CCN1CC(CO)[CH-]C1=O | 175.3
CS[C](O)C(=O)CO: CS[C-](O)C(=O)CO | 192.1
CSC(O)C(=O)[CH]O: CSC(O)C(=O)[CH-]O | 197.8
[O]CCC1=CC2CCC1C2: [O-]CCC1=CC2CCC1C2 | 198.7
N#CC([NH])Cc1ccncc1: N#CC([NH-])Cc1ccncc1 | 199.7
CCN1CC(C[O])CC1=O: CCN1CC(C[O-])CC1=O | 224.7
CSC(O)C(=O)C[O]: CSC(O)C(=O)C[O-] | 254.1
[O]CNC(=O)c1cccc(C(F)(F)F)c1: O=C(NC[O-])c1cccc(C(F)(F)F)c1 | 283.9
COCOC(=O)[N]CCc1ccccc1: COCOC(=O)[N-]CCc1ccccc1 | 289.9
[C]#Cc1c(Cl)cccc1-c1ccccc1: [C-]#Cc1c(Cl)cccc1-c1ccccc1 | 331.6
O=C([N]CO)c1cccc(C(F)(F)F)c1: O=C([N-]CO)c1cccc(C(F)(F)F)c1 | 340.1